Computed proton affinity by substituent (gas phase, 298.15 K, ±0.6 kcal/mol):

substituent: molecule | product | proton affinity (kcal/mol)
cyano: C#CC(O)C(=O)OCC#N | C#CC(O)C(=O)[OH+]CC#N | 169.1
nitro: C#CC(O)C(=O)OC[N+](=O)[O-] | C#CC(O)C(=O)[OH+]C[N+](=O)[O-] | 169.9
trifluoromethyl: C#CC(O)C(=O)OCC(F)(F)F | C#CC(O)C(=O)[OH+]CC(F)(F)F | 172.6
fluoro: C#CC(O)C(=O)OCF | C#CC(O)C(=O)[OH+]CF | 173.9
chloro: C#CC(O)C(=O)OCCl | C#CC(O)C(=O)[OH+]CCl | 174.8
bromo: C#CC(O)C(=O)OCBr | C#CC(O)C(=O)[OH+]CBr | 175.0
methylsulfonyl: C#CC(O)C(=O)OCS(C)(=O)=O | C#CC(O)C(=O)[OH+]CS(C)(=O)=O | 176.8
H: C#CC(O)C(=O)OC | C#CC(O)C(=O)[OH+]C | 178.8
mercapto: C#CC(O)C(=O)OCS | C#CC(O)C(=O)[OH+]CS | 179.5
hydroxy: C#CC(O)C(=O)OCO | C#CC(O)C(=O)[OH+]CO | 179.7
ethynyl: C#CCOC(=O)C(O)C#C | C#CC[OH+]C(=O)C(O)C#C | 180.1
methoxy: C#CC(O)C(=O)OCOC | C#CC(O)C(=O)[OH+]COC | 180.5
formyl: C#CC(O)C(=O)OCC=O | C#CC(O)C(=O)[OH+]CC=O | 181.5
carboxy: C#CC(O)C(=O)OCC(=O)O | C#CC(O)C(=O)[OH+]CC(=O)O | 181.7
methyl: C#CC(O)C(=O)OCC | C#CC(O)C(=O)[OH+]CC | 182.6
vinyl: C#CC(O)C(=O)OCC=C | C#CC(O)C(=O)[OH+]CC=C | 183.2
ethyl: C#CC(O)C(=O)OCCC | C#CC(O)C(=O)[OH+]CCC | 183.8
isopropyl: C#CC(O)C(=O)OCC(C)C | C#CC(O)C(=O)[OH+]CC(C)C | 184.6
acetoxy: C#CC(O)C(=O)OCOC(C)=O | C#CC(O)C(=O)[OH+]COC(C)=O | 184.9
methoxycarbonyl: C#CC(O)C(=O)OCC(=O)OC | C#CC(O)C(=O)[OH+]CC(=O)OC | 185.4
tert-butyl: C#CC(O)C(=O)OCC(C)(C)C | C#CC(O)C(=O)[OH+]CC(C)(C)C | 185.5
cyclopropyl: C#CC(O)C(=O)OCC1CC1 | C#CC(O)C(=O)[OH+]CC1CC1 | 185.5
hydroxymethyl: C#CC(O)C(=O)OCCO | C#CC(O)C(=O)[OH+]CCO | 185.8
phenyl: C#CC(O)C(=O)OCc1ccccc1 | C#CC(O)C(=O)[OH+]Cc1ccccc1 | 186.5
acetyl: C#CC(O)C(=O)OCC(C)=O | C#CC(O)C(=O)[OH+]CC(C)=O | 187.2
benzyl: C#CC(O)C(=O)OCCc1ccccc1 | C#CC(O)C(=O)[OH+]CCc1ccccc1 | 189.8